## Enthalpies of homolysis, computed (isolated molecules, 298.15 K, ±0.4 kcal/mol)

### NCC1=NCCO1

{"bond": "C-C", "radicals_formed": "[CH2]N + [C]1=NCCO1", "enthalpy_of_homolysis_kcal_per_mol": 101.5}
{"bond": "N-H", "radicals_formed": "[NH]CC1=NCCO1 + [H]", "enthalpy_of_homolysis_kcal_per_mol": 100.6}
{"bond": "C-H", "radicals_formed": "NCC1=NC[CH]O1 + [H]", "enthalpy_of_homolysis_kcal_per_mol": 95.4}
{"bond": "C-H", "radicals_formed": "NCC1=N[CH]CO1 + [H]", "enthalpy_of_homolysis_kcal_per_mol": 88.2}
{"bond": "C-H", "radicals_formed": "N[CH]C1=NCCO1 + [H]", "enthalpy_of_homolysis_kcal_per_mol": 81.3}
{"bond": "C-N", "radicals_formed": "[NH2] + [CH2]C1=NCCO1", "enthalpy_of_homolysis_kcal_per_mol": 78.3}

### NCCC(O)(O)C=O

{"bond": "O-H", "radicals_formed": "NCCC([O])(O)C=O + [H]", "enthalpy_of_homolysis_kcal_per_mol": 104.6}
{"bond": "C-H", "radicals_formed": "NC[CH]C(O)(O)C=O + [H]", "enthalpy_of_homolysis_kcal_per_mol": 101.3}
{"bond": "N-H", "radicals_formed": "[NH]CCC(O)(O)C=O + [H]", "enthalpy_of_homolysis_kcal_per_mol": 100.6}
{"bond": "C-H", "radicals_formed": "N[CH]CC(O)(O)C=O + [H]", "enthalpy_of_homolysis_kcal_per_mol": 93.5}
{"bond": "C-H", "radicals_formed": "NCCC(O)(O)[C]=O + [H]", "enthalpy_of_homolysis_kcal_per_mol": 90.0}
{"bond": "C-N", "radicals_formed": "[NH2] + [CH2]CC(O)(O)C=O", "enthalpy_of_homolysis_kcal_per_mol": 88.8}
{"bond": "C-C", "radicals_formed": "[CH2]N + [CH2]C(O)(O)C=O", "enthalpy_of_homolysis_kcal_per_mol": 87.5}
{"bond": "C-O", "radicals_formed": "NCC[C](O)C=O + [OH]", "enthalpy_of_homolysis_kcal_per_mol": 82.7}
{"bond": "C-C", "radicals_formed": "NCC[C](O)O + [CH]=O", "enthalpy_of_homolysis_kcal_per_mol": 78.3}
{"bond": "C-C", "radicals_formed": "[CH2]CN + O=C[C](O)O", "enthalpy_of_homolysis_kcal_per_mol": 73.1}